# Windmill cut from cubic boron nitride, B10H32N10, heated, 1.5 ps at each temperature, computed

{"temperature (K)": "300", "bonds left from before heating": "100%", "pieces": "1", "outcome": "holds its shape"}
{"temperature (K)": "700", "bonds left from before heating": "100%", "pieces": "1", "outcome": "holds its shape"}
{"temperature (K)": "1100", "bonds left from before heating": "100%", "pieces": "1", "outcome": "holds its shape"}
{"temperature (K)": "1600", "bonds left from before heating": "100%", "pieces": "1", "outcome": "holds its shape"}
{"temperature (K)": "2200", "bonds left from before heating": "86%", "pieces": "3", "outcome": "loses a piece"}

Pieces at the end of 2200 K: B8H24N8 and 2 BH4N